Heats of reaction, computed (gas phase, 298.15 K, ±0.02 eV)

{"reaction": "CC (ethane) + CS(=O)(=O)CCO -> CC(CO)S(C)(=O)=O + C (methane)", "type": "reverse of the exchange of groups with methane", "delta_h_ev": -0.211, "delta_g_ev": -0.169, "log10_k": 2.9}
{"reaction": "CCO (ethanol) + CCS(C)(=O)=O -> CC(CO)S(C)(=O)=O + C (methane)", "type": "reverse of the exchange of groups with methane", "delta_h_ev": -0.251, "delta_g_ev": -0.124, "log10_k": 2.1}
{"reaction": "CC(C=O)S(C)(=O)=O + [H][H] (hydrogen) -> CC(CO)S(C)(=O)=O", "type": "reverse of the loss of hydrogen from the alcohol", "delta_h_ev": -0.903, "delta_g_ev": -0.491, "log10_k": 8.3}
{"reaction": "CC(CO)S(=O)(=O)CCl + Cl (hydrogen chloride) -> CC(CO)S(C)(=O)=O + ClCl (chlorine)", "type": "reverse of the chlorination of a saturated carbon", "delta_h_ev": 0.976, "delta_g_ev": 0.944, "log10_k": -16.0}
{"reaction": "CC(N)CO + 2 O (water) -> CC(CO)[N+](=O)[O-] + 3 [H][H] (hydrogen)", "type": "reverse of the reduction of the nitro group with hydrogen", "delta_h_ev": 4.504, "delta_g_ev": 4.355, "log10_k": -73.6}
{"reaction": "C=C(C)[N+](=O)[O-] + O (water) -> CC(CO)[N+](=O)[O-]", "type": "reverse of the loss of water", "delta_h_ev": -0.440, "delta_g_ev": 0.051, "log10_k": -0.9}
{"reaction": "CC(Cl)(CO)[N+](=O)[O-] + Cl (hydrogen chloride) -> CC(CO)[N+](=O)[O-] + ClCl (chlorine)", "type": "reverse of the chlorination of a saturated carbon", "delta_h_ev": 1.152, "delta_g_ev": 1.107, "log10_k": -18.7}
{"reaction": "CC (ethane) + O=[N+]([O-])CCO -> CC(CO)[N+](=O)[O-] + C (methane)", "type": "reverse of the exchange of groups with methane", "delta_h_ev": -0.258, "delta_g_ev": -0.216, "log10_k": 3.7}
{"reaction": "CCO (ethanol) + CC[Si](C)(C)C -> CC(CO)[Si](C)(C)C + C (methane)", "type": "reverse of the exchange of groups with methane", "delta_h_ev": -0.112, "delta_g_ev": 0.012, "log10_k": -0.2}
{"reaction": "CC(C(O)Cl)[Si](C)(C)C + Cl (hydrogen chloride) -> CC(CO)[Si](C)(C)C + ClCl (chlorine)", "type": "reverse of the chlorination of a saturated carbon", "delta_h_ev": 1.550, "delta_g_ev": 1.518, "log10_k": -25.7}
{"reaction": "CC(C=O)[Si](C)(C)C + [H][H] (hydrogen) -> CC(CO)[Si](C)(C)C", "type": "reverse of the loss of hydrogen from the alcohol", "delta_h_ev": -0.575, "delta_g_ev": -0.185, "log10_k": 3.1}
{"reaction": "C=C(C)[Si](C)(C)C + O (water) -> CC(CO)[Si](C)(C)C", "type": "reverse of the loss of water", "delta_h_ev": -0.317, "delta_g_ev": 0.177, "log10_k": -3.0}
{"reaction": "CC(CO)c1ccc([N+](=O)[O-])o1 + O (water) -> CC(CO)c1ccco1 + O[N+](=O)[O-] (nitric acid)", "type": "reverse of the nitration of the aromatic ring with nitric acid", "delta_h_ev": 1.118, "delta_g_ev": 1.062, "log10_k": -17.9}
{"reaction": "CC(CO)c1occc1[N+](=O)[O-] + O (water) -> CC(CO)c1ccco1 + O[N+](=O)[O-] (nitric acid)", "type": "reverse of the nitration of the aromatic ring with nitric acid", "delta_h_ev": 1.228, "delta_g_ev": 1.140, "log10_k": -19.3}
{"reaction": "CC(Cl)(CO)c1ccco1 + Cl (hydrogen chloride) -> CC(CO)c1ccco1 + ClCl (chlorine)", "type": "reverse of the chlorination of a saturated carbon", "delta_h_ev": 1.342, "delta_g_ev": 1.290, "log10_k": -21.8}
{"reaction": "CC(CO)c1occc1Cl + Cl (hydrogen chloride) -> CC(CO)c1ccco1 + ClCl (chlorine)", "type": "reverse of the chlorination of the aromatic ring", "delta_h_ev": 1.141, "delta_g_ev": 1.119, "log10_k": -18.9}